## Enthalpies of homolysis (calculated, isolated molecules, 298.15 K, machine-learned potential, ±0.02 eV)

### CC(=O)COCC(C)(C)C

| bond | radicals formed | enthalpy of homolysis (eV) |
| --- | --- | --- |
| C-O | [CH2]C(C)=O + CC(C)(C)C[O] | 3.394 |
| C-C | C[C]=O (acetyl radical) + [CH2]OCC(C)(C)C | 3.432 |
| C-H | CC(=O)[CH]OCC(C)(C)C + [H] (hydrogen atom) | 3.641 |
| C-C | [CH3] (methyl radical) + CC(C)(C)COC[C]=O | 3.676 |
| C-C | [CH2]OCC(C)=O + C[C](C)C (tert-butyl radical) | 3.709 |
| C-O | CC(=O)C[O] + [CH2]C(C)(C)C | 3.758 |
| C-C | C[C](C)COCC(C)=O + [CH3] (methyl radical) | 3.844 |
| C-H | [CH2]C(=O)COCC(C)(C)C + [H] (hydrogen atom) | 4.150 |
| C-H | CC(=O)CO[CH]C(C)(C)C + [H] (hydrogen atom) | 4.168 |
| C-H | [CH2]C(C)(C)COCC(C)=O + [H] (hydrogen atom) | 4.451 |

### CC(=O)COCC(C)=O

| bond | radicals formed | enthalpy of homolysis (eV) |
| --- | --- | --- |
| C-O | [CH2]C(C)=O + CC(=O)C[O] | 3.355 |
| C-C | C[C]=O (acetyl radical) + [CH2]OCC(C)=O | 3.425 |
| C-H | CC(=O)[CH]OCC(C)=O + [H] (hydrogen atom) | 3.607 |
| C-C | [CH3] (methyl radical) + CC(=O)COC[C]=O | 3.671 |
| C-H | [CH2]C(=O)COCC(C)=O + [H] (hydrogen atom) | 4.151 |

### CC(=O)COCC(C)C

| bond | radicals formed | enthalpy of homolysis (eV) |
| --- | --- | --- |
| C-O | [CH2]C(C)=O + CC(C)C[O] | 3.410 |
| C-C | C[C]=O (acetyl radical) + [CH2]OCC(C)C | 3.430 |
| C-H | CC(=O)[CH]OCC(C)C + [H] (hydrogen atom) | 3.642 |
| C-C | [CH3] (methyl radical) + CC(C)COC[C]=O | 3.674 |
| C-O | CC(=O)C[O] + [CH2]C(C)C | 3.728 |
| C-C | [CH2]OCC(C)=O + C[CH]C (isopropyl radical) | 3.741 |
| C-C | C[CH]COCC(C)=O + [CH3] (methyl radical) | 3.893 |
| C-H | [CH2]C(=O)COCC(C)C + [H] (hydrogen atom) | 4.149 |
| C-H | CC(=O)CO[CH]C(C)C + [H] (hydrogen atom) | 4.164 |
| C-H | C[C](C)COCC(C)=O + [H] (hydrogen atom) | 4.245 |
| C-H | [CH2]C(C)COCC(C)=O + [H] (hydrogen atom) | 4.422 |